# Calculated proton affinities (isolated molecules, 298.15 K, ±0.03 eV)

## O=S(=O)(Nc1cccc2c1CNCO2)c1cccnc1

ion formed,atom,proton affinity (eV)
O=S(=O)(Nc1cccc2c1C[NH2+]CO2)c1cccnc1,N,9.487
O=S(=O)(Nc1cccc2c1CNCO2)c1ccc[nH+]c1,N,9.478
O=S(=[OH+])(Nc1cccc2c1CNCO2)c1cccnc1,O,8.380

## O=S(=O)(Nc1cccc2c1ccc1ccccc12)C1CNCS1

ion formed,atom,proton affinity (eV)
O=S(=O)(Nc1cccc2c1ccc1ccccc12)C1C[NH2+]CS1,N,9.525
O=S(=O)(Nc1cccc2c1ccc1ccccc12)C1CNC[SH+]1,S,8.852
O=S(=[OH+])(Nc1cccc2c1ccc1ccccc12)C1CNCS1,O,8.650

## O=S(=O)(Nc1ccccc1)C12CCCCC1CSC2

ion formed,atom,proton affinity (eV)
O=S(=O)(Nc1ccccc1)C12CCCCC1C[SH+]C2,S,9.157
O=S(=[OH+])(Nc1ccccc1)C12CCCCC1CSC2,O,9.041

## O=S(=O)(Nc1ccccc1)c1cccc(C=NO)c1

ion formed,atom,proton affinity (eV)
O=S(=O)(Nc1ccccc1)c1cccc(C=[NH+]O)c1,N,9.037
O=S(=[OH+])(Nc1ccccc1)c1cccc(C=NO)c1,O,8.559
O=S(=O)(Nc1ccccc1)c1cccc(C=N[OH2+])c1,O,8.071

## O=S(=O)(Nc1ccccc1)c1cccc(O)n1

ion formed,atom,proton affinity (eV)
O=S(=O)(Nc1ccccc1)c1cccc(O)[nH+]1,N,9.316
O=S(=[OH+])(Nc1ccccc1)c1cccc(O)n1,O,8.681
O=S(=O)(Nc1ccccc1)c1cccc([OH2+])n1,O,7.543

## O=S(=O)(Nc1ccccc1)c1nncc2ncsc12

ion formed,atom,proton affinity (eV)
O=S(=O)(Nc1ccccc1)c1[nH+]ncc2ncsc12,N,9.493
O=S(=O)(Nc1ccccc1)c1n[nH+]cc2ncsc12,N,9.410
O=S(=O)(Nc1ccccc1)c1nncc2[nH+]csc12,N,8.868
O=S(=[OH+])(Nc1ccccc1)c1nncc2ncsc12,O,8.518

## O=S(=O)(Nc1ccccc1NO)C1CC1C(F)(F)F

ion formed,atom,proton affinity (eV)
O=S(=O)(Nc1ccccc1[NH2+]O)C1CC1C(F)(F)F,N,9.350
O=S(=O)(Nc1ccccc1N[OH2+])C1CC1C(F)(F)F,O,8.654

## O=S(=O)(Nc1ccccn1)c1[nH]nc2ccccc12

ion formed,atom,proton affinity (eV)
O=S(=O)(Nc1ccccn1)c1[nH][nH+]c2ccccc12,N,9.766
O=S(=O)(Nc1cccc[nH+]1)c1[nH]nc2ccccc12,N,9.658